Reaction enthalpies from bond strengths (calculated, isolated molecules, 298.15 K, bond dissociation enthalpies in kJ/mol, ±2 kJ/mol):

COC(C)(OC)[N+](=O)[O-] + C -> CC + COC(OC)[N+](=O)[O-]
Broken: C-C in COC(C)(OC)[N+](=O)[O-] 369.7, C-H in C 438.0
Formed: C-C in CC 376.5, C-H in COC(OC)[N+](=O)[O-] 397.4
ΔH = 807.7 - 773.9 = 33.8 kJ/mol

COC(C)(S)OC + Cl -> COC(C)(Cl)OC + S
Broken: C-S in COC(C)(S)OC 297.8, Cl-H in Cl 431.1
Formed: C-Cl in COC(C)(Cl)OC 358.2, S-H in S 380.5
ΔH = 728.9 - 738.7 = -9.8 kJ/mol